Computed geometry and vibrations (gas phase, Å, at the energy minimum)

**CC(C)/C=C/N(C)C[N+](=O)[O-], C7H14N2O2**

Vibrational wavenumbers, cm⁻¹: 35, 38, 55, 100, 140, 150, 228, 232, 246, 261, 283, 338, 356, 412, 418, 485, 509, 565, 583, 696, 823, 866, 870, 912, 929, 953, 972, 977, 1031, 1119, 1138, 1153, 1170, 1207, 1246, 1274, 1332, 1342, 1344, 1348, 1400, 1401, 1405, 1419, 1426, 1459, 1486, 1492, 1494, 1496, 1508, 1516, 1531, 1620, 1723, 3023, 3025, 3027, 3030, 3096, 3097, 3098, 3104, 3115, 3120, 3133, 3157, 3160, 3166
Zero-point energy: 134.2 kcal/mol
Entropy at 298.15 K (vibrations below 60 cm^-1 counted as 60): 466.9 J/(mol K)
Rotational constants (GHz): 2.134, 0.490, 0.450

25
CC(C)/C=C/N(C)C[N+](=O)[O-]
C -0.7863 2.0668 -2.3124
C -1.2506 1.0100 -1.3119
C -2.4826 1.5000 -0.5536
C -0.1499 0.6565 -0.3559
C 0.3789 -0.5677 -0.2772
N 1.4397 -0.9615 0.5417
C 1.9594 0.0030 1.4877
C 1.5302 -2.3157 0.8688
N 0.5438 -2.7824 1.9656
O -0.1957 -1.9542 2.4632
O 0.5955 -3.9673 2.2506
H 0.0656 1.7127 -2.8910
H -1.5893 2.3284 -3.0023
H -0.4846 2.9767 -1.7901
H -1.5217 0.1064 -1.8652
H -2.8429 0.7420 0.1400
H -3.2887 1.7528 -1.2427
H -2.2413 2.3955 0.0222
H 0.2080 1.4522 0.2882
H 0.0032 -1.3629 -0.9112
H 2.7886 -0.4459 2.0299
H 2.3282 0.8748 0.9493
H 1.1976 0.3209 2.2033
H 2.5014 -2.5814 1.2767
H 1.2932 -2.9596 0.0261

**Nc1cccc(C(=O)CC2CC2)c1, C11H13NO**

Vibrational wavenumbers, cm⁻¹: 28, 50, 86, 106, 150, 213, 224, 258, 290, 358, 384, 396, 419, 487, 504, 545, 596, 644, 663, 699, 764, 777, 790, 817, 859, 889, 898, 904, 924, 967, 986, 1009, 1013, 1050, 1052, 1075, 1096, 1133, 1137, 1146, 1187, 1200, 1205, 1232, 1270, 1307, 1335, 1353, 1360, 1432, 1464, 1476, 1496, 1522, 1530, 1637, 1651, 1670, 1743, 3022, 3064, 3141, 3146, 3173, 3185, 3188, 3194, 3214, 3228, 3242, 3572, 3676
Zero-point energy: 136.5 kcal/mol
Entropy at 298.15 K (vibrations below 60 cm^-1 counted as 60): 455.6 J/(mol K)
Rotational constants (GHz): 2.165, 0.370, 0.327

26
Nc1cccc(C(=O)CC2CC2)c1
N -1.1593 0.4524 4.3618
C -0.7827 -0.2191 3.1991
C -0.3087 -1.5339 3.2627
C 0.1248 -2.1802 2.1147
C 0.1011 -1.5324 0.8841
C -0.3726 -0.2222 0.8130
C -0.4409 0.5335 -0.4775
O -0.9468 1.6365 -0.5225
C 0.1264 -0.1194 -1.7232
C 0.1423 0.8008 -2.9076
C 1.3180 1.7087 -3.1023
C 1.1139 0.5322 -4.0204
C -0.8109 0.4257 1.9659
H -1.7799 1.2293 4.2096
H -1.4870 -0.1439 5.1027
H -0.2772 -2.0433 4.2173
H 0.4851 -3.1970 2.1819
H 0.4404 -2.0486 -0.0012
H -0.4655 -1.0167 -1.9294
H 1.1389 -0.4703 -1.5065
H -0.8194 1.2054 -3.1868
H 1.1371 2.6975 -3.4929
H 2.1174 1.6458 -2.3780
H 1.7806 -0.3109 -3.9101
H 0.7972 0.7283 -5.0330
H -1.1722 1.4420 1.8786

**CCC(C)(C)[C@@]12CCCC[C@@H]1[C@@H](S(C)(=O)=O)CC2, C15H28O2S**

Vibrational wavenumbers, cm⁻¹: 41, 48, 83, 108, 136, 139, 169, 178, 201, 210, 224, 227, 246, 261, 277, 298, 320, 329, 339, 356, 365, 373, 387, 412, 425, 457, 478, 496, 522, 533, 570, 582, 637, 692, 763, 772, 776, 790, 818, 844, 862, 898, 919, 925, 948, 951, 965, 967, 973, 991, 1003, 1012, 1033, 1041, 1048, 1063, 1073, 1091, 1107, 1109, 1144, 1154, 1173, 1193, 1200, 1216, 1231, 1235, 1248, 1267, 1273, 1289, 1300, 1306, 1336, 1337, 1347, 1350, 1356, 1358, 1363, 1371, 1376, 1386, 1395, 1399, 1412, 1416, 1431, 1462, 1464, 1486, 1490, 1491, 1494, 1500, 1504, 1505, 1513, 1517, 1519, 1523, 1524, 1531, 3030, 3031, 3036, 3037, 3042, 3044, 3046, 3054, 3055, 3056, 3061, 3063, 3071, 3073, 3076, 3084, 3090, 3105, 3108, 3110, 3111, 3114, 3117, 3118, 3119, 3126, 3166, 3176
Zero-point energy: 261.0 kcal/mol
Entropy at 298.15 K (vibrations below 60 cm^-1 counted as 60): 569.3 J/(mol K)
Rotational constants (GHz): 0.629, 0.281, 0.242

46
CCC(C)(C)[C@@]12CCCC[C@@H]1[C@@H](S(C)(=O)=O)CC2
C 1.3786 1.9624 -3.5827
C 0.5110 1.8373 -2.3340
C 0.4904 0.4470 -1.6631
C 1.9256 -0.0709 -1.5037
C -0.2484 -0.5318 -2.5834
C -0.2224 0.5574 -0.2671
C -1.5787 1.2842 -0.3861
C -2.4603 1.0648 0.8404
C -2.8694 -0.4090 0.9898
C -1.8867 -1.3436 0.2804
C -0.4429 -0.8579 0.3721
C 0.1029 -0.7523 1.8090
S 0.6508 -2.3495 2.3731
C 1.3706 -2.0233 3.9545
O -0.5023 -3.1800 2.5835
O 1.7001 -2.8017 1.5012
C 1.2290 0.2732 1.7199
C 0.6601 1.3175 0.7617
H 2.4352 1.8275 -3.3583
H 1.2604 2.9541 -4.0176
H 1.1031 1.2377 -4.3475
H 0.8492 2.5810 -1.6081
H -0.5125 2.1107 -2.5969
H 2.3576 -0.2776 -2.4820
H 2.5719 0.6552 -1.0094
H 1.9626 -1.0004 -0.9359
H 0.2371 -0.5632 -3.5581
H -1.2872 -0.2440 -2.7441
H -0.2316 -1.5474 -2.1891
H -1.3993 2.3514 -0.5236
H -2.1212 0.9433 -1.2705
H -3.3450 1.6985 0.7765
H -1.9222 1.3953 1.7319
H -3.8648 -0.5646 0.5725
H -2.9407 -0.6717 2.0465
H -1.9633 -2.3517 0.6854
H -2.1471 -1.4068 -0.7771
H 0.1942 -1.5764 -0.1449
H -0.6732 -0.4416 2.5119
H 1.6611 -2.9945 4.3482
H 2.2423 -1.3873 3.8328
H 0.6253 -1.5648 4.5991
H 1.5012 0.6948 2.6872
H 2.1106 -0.2058 1.2924
H 1.4456 1.9040 0.2903
H 0.0423 2.0201 1.3229

**CCC(C)(C)[C@@]12CCCC[C@H]1[C@@H](S(C)(=O)=O)CC2, C15H28O2S**

Vibrational wavenumbers, cm⁻¹: 41, 92, 108, 122, 148, 173, 176, 203, 210, 222, 233, 244, 274, 302, 305, 319, 343, 347, 352, 367, 396, 400, 410, 444, 446, 453, 493, 502, 527, 530, 555, 596, 616, 678, 702, 771, 789, 809, 835, 851, 858, 887, 907, 933, 938, 947, 958, 964, 969, 978, 1012, 1024, 1032, 1048, 1060, 1066, 1081, 1093, 1104, 1112, 1130, 1156, 1174, 1194, 1200, 1210, 1226, 1229, 1249, 1256, 1283, 1296, 1303, 1320, 1328, 1334, 1340, 1351, 1357, 1368, 1370, 1373, 1377, 1390, 1404, 1409, 1417, 1423, 1432, 1462, 1463, 1488, 1490, 1491, 1495, 1498, 1507, 1514, 1518, 1519, 1527, 1532, 1534, 1550, 2960, 3014, 3014, 3030, 3036, 3040, 3042, 3044, 3047, 3053, 3061, 3071, 3073, 3074, 3075, 3097, 3107, 3111, 3118, 3121, 3124, 3127, 3134, 3154, 3161, 3166, 3170, 3175
Zero-point energy: 262.0 kcal/mol
Entropy at 298.15 K (vibrations below 60 cm^-1 counted as 60): 550.4 J/(mol K)
Rotational constants (GHz): 0.604, 0.321, 0.273

46
CCC(C)(C)[C@@]12CCCC[C@H]1[C@@H](S(C)(=O)=O)CC2
C -0.8870 0.6410 -3.4431
C -0.0957 1.4454 -2.4160
C -0.2844 1.0821 -0.9211
C 0.4421 2.1771 -0.1234
C -1.7756 1.3176 -0.6139
C 0.2271 -0.4055 -0.6272
C 1.4307 -0.7810 -1.5258
C 2.7343 -0.0940 -1.1046
C 3.1113 -0.3590 0.3559
C 1.9638 -0.1350 1.3496
C 0.7379 -0.8378 0.7865
C -0.4749 -1.2333 1.6558
S -0.8775 -0.1465 3.0103
C -2.2991 -0.9251 3.7217
O 0.1913 -0.2343 3.9651
O -1.2888 1.1472 2.5389
C -1.6057 -1.4783 0.6353
C -0.9255 -1.4301 -0.7483
H -1.9592 0.7184 -3.2678
H -0.6939 1.0247 -4.4448
H -0.6263 -0.4163 -3.4427
H 0.9642 1.4297 -2.6731
H -0.4006 2.4910 -2.5081
H 0.2384 2.0910 0.9405
H 0.0554 3.1452 -0.4468
H 1.5165 2.1891 -0.2823
H -2.4407 0.6112 -1.1057
H -1.9708 1.3137 0.4532
H -2.0370 2.3113 -0.9829
H 1.5730 -1.8629 -1.4375
H 1.2403 -0.5910 -2.5786
H 3.5414 -0.4520 -1.7470
H 2.6622 0.9778 -1.2842
H 3.9745 0.2483 0.6321
H 3.4252 -1.4041 0.4416
H 1.7915 0.9204 1.5327
H 2.2249 -0.5750 2.3122
H 1.1224 -1.8398 0.5534
H -0.2258 -2.1477 2.1982
H -3.1127 -0.9288 3.0021
H -2.5599 -0.3157 4.5840
H -2.0391 -1.9320 4.0362
H -2.0985 -2.4336 0.8114
H -2.3611 -0.7001 0.7132
H -1.6371 -1.2140 -1.5403
H -0.4911 -2.4095 -0.9646

**C/C(=C(/C(N)=O)S(N)(=O)=O)c1cn(P(C)C)cn1, C9H15N4O3PS**

Vibrational wavenumbers, cm⁻¹: 26, 38, 50, 55, 73, 78, 83, 106, 140, 158, 180, 190, 194, 207, 218, 234, 261, 286, 299, 312, 338, 363, 378, 407, 419, 444, 502, 504, 517, 560, 579, 617, 632, 648, 674, 699, 718, 727, 748, 790, 819, 835, 865, 886, 895, 914, 971, 977, 1006, 1034, 1054, 1073, 1088, 1116, 1130, 1167, 1197, 1249, 1302, 1308, 1324, 1338, 1360, 1380, 1398, 1417, 1461, 1464, 1472, 1476, 1480, 1509, 1522, 1564, 1590, 1635, 1649, 1744, 3033, 3035, 3056, 3122, 3123, 3135, 3136, 3137, 3182, 3252, 3300, 3541, 3576, 3658, 3715
Zero-point energy: 158.9 kcal/mol
Entropy at 298.15 K (vibrations below 60 cm^-1 counted as 60): 617.9 J/(mol K)
Rotational constants (GHz): 0.741, 0.187, 0.167

33
C/C(=C(/C(N)=O)S(N)(=O)=O)c1cn(P(C)C)cn1
C 0.7892 -2.5753 1.6930
C 0.7571 -1.3658 0.7979
C 1.6371 -1.1321 -0.2013
C 1.7163 0.1505 -0.9902
N 2.8025 0.9011 -0.6923
O 0.8816 0.4864 -1.8111
S 2.9507 -2.2453 -0.5761
N 3.1264 -2.0087 -2.1896
O 2.5365 -3.5883 -0.3347
O 4.1515 -1.7312 0.0175
C -0.3171 -0.4152 1.1182
C -1.0571 0.3947 0.2929
N -1.9658 1.0421 1.0977
P -3.1809 2.2170 0.6762
C -2.1565 3.3807 -0.2910
C -4.0082 1.3304 -0.6905
C -1.7307 0.5907 2.3703
N -0.7671 -0.2868 2.4249
H 1.7854 -2.9803 1.8205
H 0.1629 -3.3596 1.2661
H 0.3732 -2.2943 2.6559
H 2.9922 1.6975 -1.2739
H 3.5347 0.5202 -0.1183
H 2.6702 -2.7244 -2.7358
H 4.0970 -1.8756 -2.4318
H -1.0083 0.5399 -0.7691
H -1.4672 3.8947 0.3765
H -2.8177 4.1243 -0.7372
H -1.5926 2.8852 -1.0811
H -3.3123 1.0119 -1.4659
H -4.5319 0.4625 -0.2939
H -4.7462 2.0014 -1.1310
H -2.3048 0.9516 3.2074

**C/C(=C(\C(N)=O)S(N)(=O)=O)c1cn(P(C)C)cn1, C9H15N4O3PS**

Vibrational wavenumbers, cm⁻¹: 23, 30, 46, 63, 91, 99, 119, 130, 140, 177, 188, 193, 215, 228, 236, 261, 286, 298, 307, 330, 348, 385, 400, 454, 471, 488, 500, 516, 554, 565, 603, 624, 639, 649, 698, 716, 727, 748, 784, 793, 809, 832, 846, 884, 905, 914, 972, 976, 1012, 1034, 1050, 1062, 1118, 1140, 1159, 1172, 1204, 1244, 1308, 1324, 1338, 1345, 1365, 1375, 1410, 1417, 1462, 1463, 1473, 1478, 1479, 1486, 1523, 1562, 1592, 1636, 1652, 1740, 3034, 3036, 3049, 3111, 3123, 3124, 3138, 3138, 3172, 3259, 3274, 3387, 3557, 3597, 3689
Zero-point energy: 159.5 kcal/mol
Entropy at 298.15 K (vibrations below 60 cm^-1 counted as 60): 599.1 J/(mol K)
Rotational constants (GHz): 0.763, 0.188, 0.167

33
C/C(=C(\C(N)=O)S(N)(=O)=O)c1cn(P(C)C)cn1
C 0.9231 1.4651 -2.4028
C 0.0867 1.3447 -1.1593
C -0.8297 2.2763 -0.8127
C -0.8825 3.5830 -1.5717
N -2.1003 3.9977 -2.0008
O 0.1485 4.1772 -1.8363
S -1.9760 2.0130 0.5287
N -1.1850 2.3283 1.9137
O -2.9876 3.0204 0.4069
O -2.3383 0.6372 0.5453
C 0.3681 0.1461 -0.3611
C 0.5753 -1.1286 -0.8159
N 0.8082 -1.9133 0.2930
P 1.0289 -3.6456 0.2264
C -0.3244 -4.1712 1.3357
C 2.4481 -3.8228 1.3639
C 0.7535 -1.0674 1.3645
N 0.5002 0.1669 1.0168
H 1.0089 0.4850 -2.8714
H 1.9292 1.7894 -2.1368
H 0.5177 2.1733 -3.1158
H -2.9091 3.6850 -1.4888
H -2.1202 4.9276 -2.3828
H -0.3763 1.7088 1.9835
H -0.9587 3.3098 2.0005
H 0.5514 -1.5565 -1.8018
H -1.2814 -3.9551 0.8644
H -0.2477 -5.2495 1.4779
H -0.2842 -3.6818 2.3082
H 2.6405 -4.8884 1.4917
H 2.2675 -3.3820 2.3436
H 3.3317 -3.3693 0.9189
H 0.9139 -1.4033 2.3745